Conformers (calculated, isolated molecules, atoms numbered as in the SMILES, hydrogens last, ±0.1 kcal/mol)

C=C[C@H](N/C=C\C1CC1)C(C)=O:

| conformer | shape | ΔE (kcal/mol) |
| --- | --- | --- |
| 1 | C1-C2-C3-N4 9°; C2-C3-N4-C5 83°; C3-N4-C5-C6 157°; C5-C6-C7-C8 -63°; C2-C3-C10-C11 -48° | 0.00 |
| 2 | C1-C2-C3-N4 -126°; C2-C3-N4-C5 52°; C3-N4-C5-C6 -155°; C5-C6-C7-C8 132°; C2-C3-C10-C11 -81° | 0.12 |
| 3 | C1-C2-C3-N4 -123°; C2-C3-N4-C5 77°; C3-N4-C5-C6 152°; C5-C6-C7-C8 -147°; C2-C3-C10-C11 -48° | 0.27 |
| 4 | C1-C2-C3-N4 14°; C2-C3-N4-C5 173°; C3-N4-C5-C6 -152°; C5-C6-C7-C8 -56°; C2-C3-C10-C11 86° | 1.30 |

C=C[C@H](N/C=C/C1CC1)N(C)C:

| conformer | shape | ΔE (kcal/mol) |
| --- | --- | --- |
| 1 | C1-C2-C3-N4 -111°; C2-C3-N4-C5 72°; C3-N4-C5-C6 16°; C5-C6-C7-C8 105°; C2-C3-N10-C11 -52° | 0.00 |
| 2 | C1-C2-C3-N4 146°; C2-C3-N4-C5 166°; C3-N4-C5-C6 144°; C5-C6-C7-C8 -145°; C2-C3-N10-C11 -156° | 0.23 |
| 3 | C1-C2-C3-N4 -21°; C2-C3-N4-C5 123°; C3-N4-C5-C6 19°; C5-C6-C7-C8 -103°; C2-C3-N10-C11 -169° | 0.34 |
| 4 | C1-C2-C3-N4 146°; C2-C3-N4-C5 164°; C3-N4-C5-C6 147°; C5-C6-C7-C8 -100°; C2-C3-N10-C11 77° | 0.45 |
| 5 | C1-C2-C3-N4 -114°; C2-C3-N4-C5 138°; C3-N4-C5-C6 -10°; C5-C6-C7-C8 -145°; C2-C3-N10-C11 -56° | 1.69 |

C=C[C@H](N/C=C\C1CC1)N(C)C:

| conformer | shape | ΔE (kcal/mol) |
| --- | --- | --- |
| 1 | C1-C2-C3-N4 -13°; C2-C3-N4-C5 150°; C3-N4-C5-C6 160°; C5-C6-C7-C8 -135°; C2-C3-N10-C11 -168° | 0.00 |
| 2 | C1-C2-C3-N4 -13°; C2-C3-N4-C5 153°; C3-N4-C5-C6 160°; C5-C6-C7-C8 130°; C2-C3-N10-C11 -168° | 0.33 |
| 3 | C1-C2-C3-N4 -11°; C2-C3-N4-C5 88°; C3-N4-C5-C6 -153°; C5-C6-C7-C8 -125°; C2-C3-N10-C11 68° | 0.50 |
| 4 | C1-C2-C3-N4 -132°; C2-C3-N4-C5 171°; C3-N4-C5-C6 -153°; C5-C6-C7-C8 63°; C2-C3-N10-C11 55° | 0.73 |
| 5 | C1-C2-C3-N4 148°; C2-C3-N4-C5 154°; C3-N4-C5-C6 160°; C5-C6-C7-C8 -140°; C2-C3-N10-C11 -161° | 1.14 |

C=C[C@H](N/C=C\C1CC1)[Si](C)(C)C:

| conformer | shape | ΔE (kcal/mol) |
| --- | --- | --- |
| 1 | C1-C2-C3-N4 10°; C2-C3-N4-C5 68°; C3-N4-C5-C6 -157°; C5-C6-C7-C8 -54°; C2-C3-Si10-C11 -165° | 0.00 |
| 2 | C1-C2-C3-N4 -136°; C2-C3-N4-C5 67°; C3-N4-C5-C6 148°; C5-C6-C7-C8 -60°; C2-C3-Si10-C11 51° | 0.14 |
| 3 | C1-C2-C3-N4 7°; C2-C3-N4-C5 142°; C3-N4-C5-C6 156°; C5-C6-C7-C8 -67°; C2-C3-Si10-C11 69° | 0.78 |
| 4 | C1-C2-C3-N4 18°; C2-C3-N4-C5 157°; C3-N4-C5-C6 -149°; C5-C6-C7-C8 132°; C2-C3-Si10-C11 -58° | 1.74 |

C=C[C@H](N/C=C/C1CC1)c1ccc(Cl)cc1:

| conformer | shape | ΔE (kcal/mol) |
| --- | --- | --- |
| 1 | C1-C2-C3-N4 -119°; C2-C3-N4-C5 163°; C3-N4-C5-C6 14°; C5-C6-C7-C8 103°; C2-C3-C10-C11 -82° | 0.00 |
| 2 | C1-C2-C3-N4 -119°; C2-C3-N4-C5 164°; C3-N4-C5-C6 15°; C5-C6-C7-C8 -100°; C2-C3-C10-C11 -82° | 0.02 |
| 3 | C1-C2-C3-N4 14°; C2-C3-N4-C5 166°; C3-N4-C5-C6 14°; C5-C6-C7-C8 -28°; C2-C3-C10-C11 -90° | 0.97 |
| 4 | C1-C2-C3-N4 -136°; C2-C3-N4-C5 78°; C3-N4-C5-C6 -13°; C5-C6-C7-C8 -33°; C2-C3-C10-C11 -110° | 1.46 |
| 5 | C1-C2-C3-N4 -117°; C2-C3-N4-C5 -61°; C3-N4-C5-C6 139°; C5-C6-C7-C8 147°; C2-C3-C10-C11 -24° | 1.83 |

C=C[C@H](N/C=C\C1CC1)c1ccccc1:

| conformer | shape | ΔE (kcal/mol) |
| --- | --- | --- |
| 1 | C1-C2-C3-N4 -7°; C2-C3-N4-C5 159°; C3-N4-C5-C6 139°; C5-C6-C7-C8 -129°; C2-C3-C10-C11 -148° | 0.00 |
| 2 | C1-C2-C3-N4 -119°; C2-C3-N4-C5 175°; C3-N4-C5-C6 -148°; C5-C6-C7-C8 131°; C2-C3-C10-C11 80° | 0.29 |
| 3 | C1-C2-C3-N4 -120°; C2-C3-N4-C5 176°; C3-N4-C5-C6 -148°; C5-C6-C7-C8 -55°; C2-C3-C10-C11 78° | 0.70 |
| 4 | C1-C2-C3-N4 -124°; C2-C3-N4-C5 66°; C3-N4-C5-C6 151°; C5-C6-C7-C8 122°; C2-C3-C10-C11 -101° | 0.78 |